# Geometry (calculated, gas phase, Å, at the energy minimum)

53
C16H33NOSSi
Si 3.15 -1.35 0.82
H 3.16 -1.37 -2.19
C -1.75 -0.51 -0.36
H -2.18 -1.40 0.11
H -1.18 4.33 1.82
C 0.14 -2.99 -0.06
C 3.14 -2.99 1.72
H 1.86 -0.05 2.51
O -0.50 -0.81 -0.94
C 1.82 -1.12 -0.52
S 0.42 -3.81 -1.65
H 2.35 -3.57 -2.95
C -1.49 1.86 0.33
H -2.86 4.51 2.31
H 3.21 -3.85 1.05
N -1.59 0.46 0.71
H -3.21 2.55 -1.87
H 0.75 -3.47 0.70
H -0.85 2.36 1.06
C 2.09 -3.21 -1.96
C -2.63 -0.10 -1.53
H 5.61 -1.09 0.78
H -2.29 0.32 1.42
H -4.32 0.23 -0.22
H 4.87 -0.18 -0.53
H 2.24 -3.12 2.32
C -3.67 2.16 -0.96
H -0.91 -3.18 0.18
H -0.96 1.92 -0.63
H -2.05 5.80 1.43
C -2.83 2.60 0.24
H 0.24 -1.11 0.94
C 4.82 -1.12 0.02
H -2.88 -1.00 -2.08
H -2.03 0.52 -2.21
H 1.81 -0.03 -0.62
H 3.58 -0.09 2.92
H 2.99 0.99 1.65
H 5.06 -1.93 -0.66
H 3.99 -3.03 2.40
H -1.90 4.34 -0.60
H -3.55 4.59 -0.10
C -2.15 4.72 1.51
C -3.89 0.66 -1.13
C 2.16 -1.69 -1.90
C 2.87 -0.00 2.09
H 1.46 -1.28 -2.64
H -4.65 0.52 -1.91
H -4.64 2.66 -0.88
C -2.62 4.11 0.20
C 0.41 -1.49 -0.07
H -3.39 2.36 1.16
H 2.78 -3.66 -1.25
SMILES: CC[C@H]1CCC[C@@H](O[C@H]2CSCC[C@@H]2[Si](C)(C)C)NC1